**Effects of one substituent, calculated (isolated molecules, 298.15 K, ±2 kJ/mol)**

Bond dissociation enthalpy

substituent: molecule, product, bond dissociation enthalpy (kJ/mol)
dimethylamino: CN(C)C(C#N)CC(F)F, CN(C)[C](C#N)CC(F)F + [H], 356
hydroxy: N#CC(O)CC(F)F, N#C[C](O)CC(F)F + [H], 362
nitro: N#CC(CC(F)F)[N+](=O)[O-], N#C[C](CC(F)F)[N+](=O)[O-] + [H], 377
benzyl: N#CC(Cc1ccccc1)CC(F)F, N#C[C](Cc1ccccc1)CC(F)F + [H], 379
fluoro: N#CC(F)CC(F)F, N#C[C](F)CC(F)F + [H], 386
H: N#CCCC(F)F, N#C[CH]CC(F)F + [H], 392

Deprotonation enthalpy

substituent: molecule, product, deprotonation enthalpy (kJ/mol)
nitro: N#CCS(=O)(=O)NC[N+](=O)[O-], N#CCS(=O)(=O)[N-]C[N+](=O)[O-], 1330
methylsulfonyl: CS(=O)(=O)CNS(=O)(=O)CC#N, CS(=O)(=O)C[N-]S(=O)(=O)CC#N, 1333
cyano: N#CCNS(=O)(=O)CC#N, N#CC[N-]S(=O)(=O)CC#N, 1343
carboxy: N#CCS(=O)(=O)NCC(=O)O, N#CCS(=O)(=O)[N-]CC(=O)O, 1355
trifluoromethyl: N#CCS(=O)(=O)NCC(F)(F)F, N#CCS(=O)(=O)[N-]CC(F)(F)F, 1357
fluoro: N#CCS(=O)(=O)NCF, N#CCS(=O)(=O)[N-]CF, 1364
carbamoyl: N#CCS(=O)(=O)NCC(N)=O, N#CCS(=O)(=O)[N-]CC(N)=O, 1364
mercapto: N#CCS(=O)(=O)NCS, N#CCS(=O)(=O)[N-]CS, 1371
formyl: N#CCS(=O)(=O)NCC=O, N#CCS(=O)(=O)[N-]CC=O, 1373
hydroxymethyl: N#CCS(=O)(=O)NCCO, N#CCS(=O)(=O)[N-]CCO, 1376
methylthio: CSCNS(=O)(=O)CC#N, CSC[N-]S(=O)(=O)CC#N, 1376
acetamido: CC(=O)NCNS(=O)(=O)CC#N, CC(=O)NC[N-]S(=O)(=O)CC#N, 1379
acetoxy: CC(=O)OCNS(=O)(=O)CC#N, CC(=O)OC[N-]S(=O)(=O)CC#N, 1379
hydroxy: N#CCS(=O)(=O)NCO, N#CCS(=O)(=O)[N-]CO, 1380
methoxy: COCNS(=O)(=O)CC#N, COC[N-]S(=O)(=O)CC#N, 1385
ethynyl: C#CCNS(=O)(=O)CC#N, C#CC[N-]S(=O)(=O)CC#N, 1385
amino: N#CCS(=O)(=O)NCN, N#CCS(=O)(=O)[N-]CN, 1390
methoxycarbonyl: COC(=O)CNS(=O)(=O)CC#N, COC(=O)C[N-]S(=O)(=O)CC#N, 1391
aminomethyl: N#CCS(=O)(=O)NCCN, N#CCS(=O)(=O)[N-]CCN, 1391
phenyl: N#CCS(=O)(=O)NCc1ccccc1, N#CCS(=O)(=O)[N-]Cc1ccccc1, 1392
acetyl: CC(=O)CNS(=O)(=O)CC#N, CC(=O)C[N-]S(=O)(=O)CC#N, 1393
tert-butyl: CC(C)(C)CNS(=O)(=O)CC#N, CC(C)(C)C[N-]S(=O)(=O)CC#N, 1393
vinyl: C=CCNS(=O)(=O)CC#N, C=CC[N-]S(=O)(=O)CC#N, 1395
dimethylamino: CN(C)CNS(=O)(=O)CC#N, CN(C)C[N-]S(=O)(=O)CC#N, 1396
isopropyl: CC(C)CNS(=O)(=O)CC#N, CC(C)C[N-]S(=O)(=O)CC#N, 1396
ethyl: CCCNS(=O)(=O)CC#N, CCC[N-]S(=O)(=O)CC#N, 1399
cyclopropyl: N#CCS(=O)(=O)NCC1CC1, N#CCS(=O)(=O)[N-]CC1CC1, 1400
benzyl: N#CCS(=O)(=O)NCCc1ccccc1, N#CCS(=O)(=O)[N-]CCc1ccccc1, 1401
methyl: CCNS(=O)(=O)CC#N, CC[N-]S(=O)(=O)CC#N, 1402
H: CNS(=O)(=O)CC#N, C[N-]S(=O)(=O)CC#N, 1404

carboxy: C=CCS(=O)(=O)NCC(=O)O, C=C[CH-]S(=O)(=O)NCC(=O)O, 1428
methylsulfonyl: C=CCS(=O)(=O)NCS(C)(=O)=O, C=C[CH-]S(=O)(=O)NCS(C)(=O)=O, 1438
carbamoyl: C=CCS(=O)(=O)NCC(N)=O, C=C[CH-]S(=O)(=O)NCC(N)=O, 1442
nitro: C=CCS(=O)(=O)NC[N+](=O)[O-], C=C[CH-]S(=O)(=O)NC[N+](=O)[O-], 1446
cyano: C=CCS(=O)(=O)NCC#N, C=C[CH-]S(=O)(=O)NCC#N, 1448
trifluoromethyl: C=CCS(=O)(=O)NCC(F)(F)F, C=C[CH-]S(=O)(=O)NCC(F)(F)F, 1455
acetamido: C=CCS(=O)(=O)NCNC(C)=O, C=C[CH-]S(=O)(=O)NCNC(C)=O, 1456
bromo: C=CCS(=O)(=O)NCBr, C=C[CH-]S(=O)(=O)NCBr, 1458
hydroxy: C=CCS(=O)(=O)NCO, C=C[CH-]S(=O)(=O)NCO, 1459
hydroxymethyl: C=CCS(=O)(=O)NCCO, C=C[CH-]S(=O)(=O)NCCO, 1459
methoxycarbonyl: C=CCS(=O)(=O)NCC(=O)OC, C=C[CH-]S(=O)(=O)NCC(=O)OC, 1464
formyl: C=CCS(=O)(=O)NCC=O, C=C[CH-]S(=O)(=O)NCC=O, 1464
methylthio: C=CCS(=O)(=O)NCSC, C=C[CH-]S(=O)(=O)NCSC, 1467
chloro: C=CCS(=O)(=O)NCCl, C=C[CH-]S(=O)(=O)NCCl, 1468
mercapto: C=CCS(=O)(=O)NCS, C=C[CH-]S(=O)(=O)NCS, 1470
ethynyl: C#CCNS(=O)(=O)CC=C, C#CCNS(=O)(=O)[CH-]C=C, 1472
acetoxy: C=CCS(=O)(=O)NCOC(C)=O, C=C[CH-]S(=O)(=O)NCOC(C)=O, 1474
acetyl: C=CCS(=O)(=O)NCC(C)=O, C=C[CH-]S(=O)(=O)NCC(C)=O, 1475
amino: C=CCS(=O)(=O)NCN, C=C[CH-]S(=O)(=O)NCN, 1476
methoxy: C=CCS(=O)(=O)NCOC, C=C[CH-]S(=O)(=O)NCOC, 1477
benzyl: C=CCS(=O)(=O)NCCc1ccccc1, C=C[CH-]S(=O)(=O)NCCc1ccccc1, 1477
fluoro: C=CCS(=O)(=O)NCF, C=C[CH-]S(=O)(=O)NCF, 1479
phenyl: C=CCS(=O)(=O)NCc1ccccc1, C=C[CH-]S(=O)(=O)NCc1ccccc1, 1479
dimethylamino: C=CCS(=O)(=O)NCN(C)C, C=C[CH-]S(=O)(=O)NCN(C)C, 1482
vinyl: C=CCNS(=O)(=O)CC=C, C=C[CH-]S(=O)(=O)NCC=C, 1482
aminomethyl: C=CCS(=O)(=O)NCCN, C=C[CH-]S(=O)(=O)NCCN, 1482
tert-butyl: C=CCS(=O)(=O)NCC(C)(C)C, C=C[CH-]S(=O)(=O)NCC(C)(C)C, 1483
cyclopropyl: C=CCS(=O)(=O)NCC1CC1, C=C[CH-]S(=O)(=O)NCC1CC1, 1483
isopropyl: C=CCS(=O)(=O)NCC(C)C, C=C[CH-]S(=O)(=O)NCC(C)C, 1485
methyl: C=CCS(=O)(=O)NCC, C=C[CH-]S(=O)(=O)NCC, 1485
ethyl: C=CCS(=O)(=O)NCCC, C=C[CH-]S(=O)(=O)NCCC, 1485
H: C=CCS(=O)(=O)NC, C=C[CH-]S(=O)(=O)NC, 1486